Heats of reaction (computed, isolated molecules, 298.15 K, ±0.6 kcal/mol):

{"reaction": "COOC(=O)CF + chlorine, ClCl = COOC(=O)C(F)Cl + hydrogen chloride, Cl", "type": "chlorination of a saturated carbon", "reaction_enthalpy_kcal_per_mol": -26.7}
{"reaction": "COOC(=O)CF + methane, C = fluoromethane, CF + COOC(C)=O", "type": "exchange of groups with methane", "reaction_enthalpy_kcal_per_mol": -1.0}
{"reaction": "COOC(=O)CF + methane, C = CCF + COOC=O", "type": "exchange of groups with methane", "reaction_enthalpy_kcal_per_mol": 2.6}
{"reaction": "COOC(=O)CF + hydrogen, [H][H] = methanol, CO + O=C(O)CF", "type": "reduction of the peroxide with hydrogen", "reaction_enthalpy_kcal_per_mol": -74.6}
{"reaction": "COOC(=O)CN + methane, C = methylamine, CN + COOC(C)=O", "type": "exchange of groups with methane", "reaction_enthalpy_kcal_per_mol": 4.1}
{"reaction": "COOC(=O)CN + chlorine, ClCl = COOC(=O)C(N)Cl + hydrogen chloride, Cl", "type": "chlorination of a saturated carbon", "reaction_enthalpy_kcal_per_mol": -30.9}
{"reaction": "COOC(=O)CN + hydrogen, [H][H] = methanol, CO + glycine, NCC(=O)O", "type": "reduction of the peroxide with hydrogen", "reaction_enthalpy_kcal_per_mol": -74.0}
{"reaction": "COOC(=O)CN + chlorine, ClCl = NCC(=O)OOCCl + hydrogen chloride, Cl", "type": "chlorination of a saturated carbon", "reaction_enthalpy_kcal_per_mol": -29.5}
{"reaction": "COOC(=O)CS + methane, C = CCS + COOC=O", "type": "exchange of groups with methane", "reaction_enthalpy_kcal_per_mol": 7.6}
{"reaction": "COOC(=O)CS + chlorine, ClCl = O=C(CS)OOCCl + hydrogen chloride, Cl", "type": "chlorination of a saturated carbon", "reaction_enthalpy_kcal_per_mol": -29.2}
{"reaction": "COOC(=O)CS + chlorine, ClCl = COOC(=O)C(S)Cl + hydrogen chloride, Cl", "type": "chlorination of a saturated carbon", "reaction_enthalpy_kcal_per_mol": -24.5}
{"reaction": "COOC(=O)CS + hydrogen, [H][H] = methanol, CO + O=C(O)CS", "type": "reduction of the peroxide with hydrogen", "reaction_enthalpy_kcal_per_mol": -73.2}
{"reaction": "COOC(=O)CS(C)=O + chlorine, ClCl = COOC(=O)CS(=O)CCl + hydrogen chloride, Cl", "type": "chlorination of a saturated carbon", "reaction_enthalpy_kcal_per_mol": -25.4}
{"reaction": "COOC(=O)CS(C)=O + methane, C = CCS(C)=O + COOC=O", "type": "exchange of groups with methane", "reaction_enthalpy_kcal_per_mol": 7.3}
{"reaction": "COOC(=O)CS(C)=O + hydrogen, [H][H] = methanol, CO + CS(=O)CC(=O)O", "type": "reduction of the peroxide with hydrogen", "reaction_enthalpy_kcal_per_mol": -75.3}
{"reaction": "COOC(=O)CS(C)=O + methane, C = COOC(C)=O + dimethyl sulfoxide, CS(C)=O", "type": "exchange of groups with methane", "reaction_enthalpy_kcal_per_mol": 0.7}